## Conformers, computed (isolated molecules, atoms numbered as in the SMILES, hydrogens last, machine-learned potential, ±0.004 eV)

### CC(=O)Nc1cccc(C(=O)CS)c1

conformer	shape	energy above the lowest (eV)
1	C1-C2-N4-C5 177°; C2-N4-C5-C6 -179°; C8-C9-C10-O11 1°; C9-C10-C12-S13 -179°; C10-C12-S13-H24 -2°	0.000
2	C1-C2-N4-C5 -177°; C2-N4-C5-C6 170°; C8-C9-C10-O11 1°; C9-C10-C12-S13 -80°; C10-C12-S13-H24 -59°	0.002
3	C1-C2-N4-C5 -173°; C2-N4-C5-C6 154°; C8-C9-C10-O11 7°; C9-C10-C12-S13 73°; C10-C12-S13-H24 -82°	0.003
4	C1-C2-N4-C5 -176°; C2-N4-C5-C6 -3°; C8-C9-C10-O11 171°; C9-C10-C12-S13 -78°; C10-C12-S13-H24 65°	0.014
5	C1-C2-N4-C5 177°; C2-N4-C5-C6 3°; C8-C9-C10-O11 179°; C9-C10-C12-S13 -179°; C10-C12-S13-H24 179°	0.043

### Cc1ccc(CC(=O)O/N=C/C(N)=O)cc1

conformer	shape	energy above the lowest (eV)
1	C4-C5-C6-C7 -106°; C5-C6-C7-O8 -95°; C6-C7-O9-N10 -175°; C7-O9-N10-C11 178°; N10-C11-C12-N13 0°	0.000
2	C4-C5-C6-C7 -73°; C5-C6-C7-O8 96°; C6-C7-O9-N10 174°; C7-O9-N10-C11 180°; N10-C11-C12-N13 -1°	0.000
3	C4-C5-C6-C7 -74°; C5-C6-C7-O8 93°; C6-C7-O9-N10 174°; C7-O9-N10-C11 177°; N10-C11-C12-N13 -1°	0.001
4	C4-C5-C6-C7 -108°; C5-C6-C7-O8 -96°; C6-C7-O9-N10 -176°; C7-O9-N10-C11 -180°; N10-C11-C12-N13 -1°	0.001
5	C4-C5-C6-C7 -70°; C5-C6-C7-O8 94°; C6-C7-O9-N10 177°; C7-O9-N10-C11 -178°; N10-C11-C12-N13 -1°	0.001

### O=N[C@H](C[C@H]1CO1)OC(F)(F)F

conformer	shape	energy above the lowest (eV)
1	O1-N2-C3-C4 119°; N2-C3-C4-C5 170°; C3-C4-C5-C6 -139°; N2-C3-O8-C9 -96°; C3-O8-C9-F10 -69°	0.000
2	O1-N2-C3-C4 -79°; N2-C3-C4-C5 178°; C3-C4-C5-C6 -138°; N2-C3-O8-C9 -89°; C3-O8-C9-F10 174°	0.018
3	O1-N2-C3-C4 120°; N2-C3-C4-C5 171°; C3-C4-C5-C6 94°; N2-C3-O8-C9 -96°; C3-O8-C9-F10 173°	0.038
4	O1-N2-C3-C4 122°; N2-C3-C4-C5 61°; C3-C4-C5-C6 86°; N2-C3-O8-C9 -97°; C3-O8-C9-F10 53°	0.084

### N#C[C@](N)(CCF)C1CCC1

conformer	shape	energy above the lowest (eV)
1	C2-C3-N4-H12 -71°; C2-C3-C5-C6 51°; C3-C5-C6-F7 66°; C2-C3-C8-C9 -179°	0.000
2	C2-C3-N4-H12 63°; C2-C3-C5-C6 -176°; C3-C5-C6-F7 -172°; C2-C3-C8-C9 -51°	0.038
3	C2-C3-N4-H12 178°; C2-C3-C5-C6 59°; C3-C5-C6-F7 -178°; C2-C3-C8-C9 -55°	0.068
4	C2-C3-N4-H12 -66°; C2-C3-C5-C6 52°; C3-C5-C6-F7 65°; C2-C3-C8-C9 169°	0.072
5	C2-C3-N4-H12 51°; C2-C3-C5-C6 -60°; C3-C5-C6-F7 175°; C2-C3-C8-C9 179°	0.075

### CSC(=O)/C=C\[C@H](O)C(F)(F)F

conformer	shape	energy above the lowest (eV)
1	C1-S2-C3-O4 0°; S2-C3-C5-C6 -166°; C5-C6-C7-O8 -70°; C6-C7-O8-H19 74°; C6-C7-C9-F10 -177°; hydrogen bond O8-H···O4 1.96 Å	0.000
2	C1-S2-C3-O4 0°; S2-C3-C5-C6 -169°; C5-C6-C7-O8 -67°; C6-C7-O8-H19 74°; C6-C7-C9-F10 -57°; hydrogen bond O8-H···O4 1.94 Å	0.001
3	C1-S2-C3-O4 0°; S2-C3-C5-C6 175°; C5-C6-C7-O8 35°; C6-C7-O8-H19 -49°; C6-C7-C9-F10 -53°; hydrogen bond O8-H···O4 1.73 Å	0.021
4	C1-S2-C3-O4 0°; S2-C3-C5-C6 -179°; C5-C6-C7-O8 31°; C6-C7-O8-H19 -49°; C6-C7-C9-F10 -172°; hydrogen bond O8-H···O4 1.73 Å	0.022
5	C1-S2-C3-O4 0°; S2-C3-C5-C6 177°; C5-C6-C7-O8 -144°; C6-C7-O8-H19 176°; C6-C7-C9-F10 174°	0.062

### COc1cccc(C(=O)NCN(C)C)c1

conformer	shape	energy above the lowest (eV)
1	C1-O2-C3-C4 180°; C6-C7-C8-O9 -158°; C7-C8-N10-C11 -177°; C8-N10-C11-N12 98°; N10-C11-N12-C13 -63°	0.000
2	C1-O2-C3-C4 179°; C6-C7-C8-O9 -153°; C7-C8-N10-C11 -174°; C8-N10-C11-N12 112°; N10-C11-N12-C13 -71°	0.030
3	C1-O2-C3-C4 0°; C6-C7-C8-O9 26°; C7-C8-N10-C11 -173°; C8-N10-C11-N12 111°; N10-C11-N12-C13 168°	0.063
4	C1-O2-C3-C4 0°; C6-C7-C8-O9 -155°; C7-C8-N10-C11 -173°; C8-N10-C11-N12 109°; N10-C11-N12-C13 -70°	0.069